Calculated geometry and vibrations (gas phase, Å, at the energy minimum)

N[C@@H]1CC[C@H](N)CC1, C6H14N2:

Vibrational wavenumbers, cm⁻¹: 116, 202, 246, 249, 255, 334, 370, 390, 433, 490, 495, 674, 789, 801, 828, 875, 894, 921, 953, 990, 1004, 1055, 1069, 1086, 1109, 1128, 1139, 1196, 1229, 1252, 1292, 1299, 1339, 1365, 1379, 1388, 1392, 1408, 1420, 1431, 1479, 1486, 1491, 1501, 1655, 1656, 2970, 3003, 3021, 3026, 3031, 3037, 3063, 3067, 3080, 3094, 3479, 3494, 3565, 3580
Zero-point energy: 539 kJ/mol
Entropy at 298.15 K (vibrations below 60 cm^-1 counted as 60): 363.1 J/(mol K)
Rotational constants (GHz): 3.364, 1.560, 1.337

22
N[C@@H]1CC[C@H](N)CC1 C6H14N2
N 0.996 -1.090 1.658
C 1.453 -0.192 0.594
C 0.776 1.166 0.757
C -0.730 1.099 0.528
C -1.060 0.508 -0.835
N -2.510 0.507 -1.018
C -0.409 -0.866 -0.979
C 1.100 -0.796 -0.761
H 1.234 -0.705 2.563
H 1.470 -1.981 1.589
H 2.539 -0.038 0.627
H 0.991 1.565 1.751
H 1.223 1.859 0.038
H -1.173 2.092 0.605
H -1.188 0.472 1.297
H -0.643 1.169 -1.604
H -2.935 -0.070 -0.302
H -2.749 0.081 -1.905
H -0.855 -1.538 -0.243
H -0.626 -1.273 -1.970
H 1.545 -1.790 -0.849
H 1.554 -0.179 -1.541

C=Cc1cccc(/C=C/CC2CC2)c1, C14H16:

Vibrational wavenumbers, cm⁻¹: 15, 40, 52, 64, 86, 122, 198, 213, 230, 256, 302, 386, 401, 425, 452, 483, 538, 557, 632, 674, 720, 756, 778, 806, 816, 830, 840, 900, 916, 920, 924, 924, 945, 987, 995, 1004, 1015, 1017, 1049, 1067, 1074, 1097, 1113, 1138, 1157, 1188, 1192, 1203, 1225, 1248, 1269, 1299, 1315, 1333, 1334, 1353, 1363, 1418, 1457, 1470, 1472, 1484, 1518, 1524, 1626, 1649, 1682, 1706, 3012, 3067, 3134, 3140, 3145, 3148, 3152, 3159, 3162, 3175, 3176, 3189, 3203, 3226, 3240, 3246
Zero-point energy: 675 kJ/mol
Entropy at 298.15 K (vibrations below 60 cm^-1 counted as 60): 491.9 J/(mol K)
Rotational constants (GHz): 1.774, 0.243, 0.220

30
C=Cc1cccc(/C=C/CC2CC2)c1 C14H16
C -1.605 3.158 -3.814
C -2.363 2.083 -3.578
C -2.098 1.026 -2.594
C -3.081 0.068 -2.350
C -2.867 -0.945 -1.418
C -1.672 -1.014 -0.722
C -0.664 -0.066 -0.948
C 0.624 -0.093 -0.244
C 0.946 -0.862 0.801
C 2.278 -0.831 1.483
C 2.162 -0.457 2.941
C 3.199 -0.939 3.912
C 1.811 -1.522 3.941
C -0.893 0.936 -1.888
H -0.691 3.353 -3.270
H -1.892 3.879 -4.564
H -3.276 1.960 -4.149
H -4.016 0.115 -2.894
H -3.635 -1.685 -1.243
H -1.513 -1.815 -0.013
H 1.373 0.597 -0.622
H 0.213 -1.542 1.223
H 2.941 -0.135 0.965
H 2.743 -1.821 1.422
H 1.747 0.524 3.127
H 3.993 -1.557 3.519
H 3.489 -0.284 4.718
H 1.169 -1.260 4.767
H 1.685 -2.529 3.568
H -0.108 1.657 -2.076

C[C@](N)(c1cc(/C(C=O)=N/O)oc1C(N)=O)[N+](=O)[O-], C9H10N4O6:

Vibrational wavenumbers, cm⁻¹: 27, 34, 58, 64, 79, 86, 96, 129, 166, 180, 213, 233, 251, 258, 262, 285, 288, 328, 333, 358, 371, 402, 420, 428, 458, 518, 521, 527, 565, 590, 665, 678, 682, 689, 704, 730, 751, 789, 850, 877, 904, 942, 976, 1010, 1015, 1054, 1095, 1103, 1127, 1141, 1196, 1240, 1295, 1344, 1376, 1384, 1384, 1404, 1420, 1433, 1456, 1503, 1508, 1578, 1610, 1617, 1633, 1659, 1686, 1747, 1750, 3057, 3063, 3143, 3153, 3301, 3487, 3586, 3607, 3747, 3837
Zero-point energy: 547 kJ/mol
Entropy at 298.15 K (vibrations below 60 cm^-1 counted as 60): 584.7 J/(mol K)
Rotational constants (GHz): 0.643, 0.247, 0.197

29
C[C@](N)(c1cc(/C(C=O)=N/O)oc1C(N)=O)[N+](=O)[O-] C9H10N4O6
C 1.169 -2.632 -1.055
C -0.192 -2.035 -0.739
N -1.072 -2.192 -1.836
C -0.100 -0.603 -0.293
C 1.088 0.182 -0.226
C 0.718 1.412 0.234
C 1.463 2.629 0.514
C 2.942 2.662 0.299
O 3.563 1.709 -0.111
N 0.788 3.640 0.951
O 1.584 4.748 1.195
O -0.620 1.444 0.461
C -1.105 0.217 0.133
C -2.542 -0.017 0.341
N -3.212 0.993 0.934
O -3.064 -1.065 -0.010
N -0.674 -2.878 0.506
O -0.361 -2.486 1.618
O -1.265 -3.912 0.260
H 1.603 -2.098 -1.896
H 1.043 -3.678 -1.330
H 1.833 -2.570 -0.195
H -2.004 -1.886 -1.576
H -1.120 -3.166 -2.104
H 2.088 -0.112 -0.478
H 3.433 3.610 0.537
H 0.945 5.394 1.505
H -2.737 1.822 1.238
H -4.189 0.867 1.122

C[C@](N)(c1cc(/C(C=O)=N\O)oc1C(N)=O)[N+](=O)[O-], C9H10N4O6:

Vibrational wavenumbers, cm⁻¹: 21, 34, 58, 65, 82, 98, 108, 138, 165, 186, 208, 229, 262, 268, 288, 318, 328, 337, 341, 373, 389, 414, 427, 454, 478, 496, 532, 566, 567, 608, 621, 679, 698, 702, 728, 748, 756, 792, 849, 867, 905, 971, 979, 1011, 1042, 1056, 1098, 1106, 1129, 1138, 1220, 1256, 1298, 1312, 1375, 1378, 1381, 1387, 1420, 1428, 1460, 1503, 1508, 1560, 1611, 1621, 1652, 1659, 1687, 1749, 1768, 2987, 3056, 3142, 3152, 3311, 3482, 3585, 3593, 3735, 3818
Zero-point energy: 549 kJ/mol
Entropy at 298.15 K (vibrations below 60 cm^-1 counted as 60): 576.0 J/(mol K)
Rotational constants (GHz): 0.603, 0.275, 0.210

29
C[C@](N)(c1cc(/C(C=O)=N\O)oc1C(N)=O)[N+](=O)[O-] C9H10N4O6
C -2.492 -1.215 -1.167
C -1.476 -0.128 -1.472
N -0.984 -0.259 -2.792
C -0.366 -0.080 -0.460
C -0.203 -0.950 0.653
C 0.927 -0.543 1.313
C 1.626 -0.990 2.499
C 2.812 -0.280 3.069
O 3.296 0.737 2.641
N 1.335 -2.020 3.225
O 0.241 -2.715 2.763
O 1.468 0.525 0.670
C 0.684 0.794 -0.397
C 1.061 1.962 -1.213
N 2.094 2.680 -0.730
O 0.459 2.228 -2.243
N -2.312 1.202 -1.301
O -2.913 1.590 -2.284
O -2.363 1.706 -0.192
H -3.290 -1.175 -1.906
H -2.003 -2.184 -1.232
H -2.921 -1.083 -0.176
H -1.753 -0.270 -3.448
H -0.383 0.527 -3.016
H -0.835 -1.767 0.939
H 3.210 -0.796 3.956
H 0.166 -3.434 3.396
H 2.538 2.436 0.138
H 2.376 3.501 -1.233